# Tautomeric equilibria (calculated, gas phase, 298.15 K, from a machine-learned potential, ±2 kJ/mol)

tautomer A: tautomer B, ΔH (A to B) (kJ/mol), ΔG (A to B) (kJ/mol), B at equilibrium (%)
CC(=O)NCS(=O)(=O)NCC1CC1: C=C(O)NCS(=O)(=O)NCC1CC1, 111.8, 113.9, <1
CC(=O)NCS(=O)(=O)NCC1CC1: CC(O)=NCS(=O)(=O)NCC1CC1, 53.0, 57.1, <1